## Computed bonds broken and formed (gas phase, 298.15 K, bond dissociation enthalpies in kJ/mol, ±1.9 kJ/mol)

N#CCCOC=O + hydrogen ([H][H]) -> methyl formate (COC=O) + acetonitrile (CC#N); broken C-C in N#CCCOC=O 342.1, H-H in hydrogen ([H][H]) 435.4; formed C-H in methyl formate (COC=O) 417.2, C-H in acetonitrile (CC#N) 403.1; ΔH 777.5 - 820.3 = -42.8 kJ/mol

O=[N+]([O-])CC(O)CBr + methane (C) -> bromoethane (CCBr) + O=[N+]([O-])CCO; broken C-C in O=[N+]([O-])CC(O)CBr 355.1, C-H in methane (C) 438.0; formed C-C in bromoethane (CCBr) 377.6, C-H in O=[N+]([O-])CCO 395.3; ΔH 793.1 - 772.9 = 20.2 kJ/mol